Calculated bonds broken and formed (gas phase, 298.15 K, bond dissociation enthalpies in kJ/mol, from a machine-learned potential, ±2 kJ/mol)

NCC(=O)CO + water, O -> NCO + O=CCO
Broken: C-C in NCC(=O)CO 333, O-H in water, O 496
Formed: C-O in NCO 387, C-H in O=CCO 383
ΔH = 829 - 770 = 59 kJ/mol

CC(=O)CC=CC(=O)COC(C)=O + hydrogen, [H][H] -> CC(=O)OCC=O + C=CCC(C)=O
Broken: C-C in CC(=O)CC=CC(=O)COC(C)=O 408, H-H in hydrogen, [H][H] 435
Formed: C-H in CC(=O)OCC=O 375, C-H in C=CCC(C)=O 464
ΔH = 843 - 839 = 4 kJ/mol